**Geometry, calculated (isolated molecules, Å, at the energy minimum)**

**C#CC/C=C\C=N/C(C)=O, C8H9NO**

Rotational constants (GHz): 3.770, 0.495, 0.480

19
C#CC/C=C\C=N/C(C)=O
C 1.334 3.641 -2.064
C 0.607 2.681 -2.072
C -0.282 1.518 -2.048
C -0.804 1.263 -0.662
C -0.693 0.133 0.050
C -0.000 -1.072 -0.396
N 0.125 -2.151 0.275
C -0.477 -2.296 1.538
C 0.507 -2.306 2.674
O -1.664 -2.480 1.669
H 1.979 4.484 -2.065
H -1.128 1.713 -2.711
H 0.241 0.655 -2.453
H -1.328 2.098 -0.214
H -1.152 0.093 1.029
H 0.470 -1.060 -1.374
H 1.245 -3.089 2.513
H -0.019 -2.469 3.608
H 1.041 -1.356 2.702

**C#CC/C=C/C=N/C(F)(F)F, C7H6F3N**

Rotational constants (GHz): 3.558, 0.331, 0.323

17
C#CC/C=C/C=N/C(F)(F)F
C 3.538 2.434 0.223
C 3.053 1.378 -0.092
C 2.440 0.099 -0.453
C 1.083 -0.059 0.166
C -0.020 -0.373 -0.523
C -1.301 -0.522 0.141
N -2.342 -0.837 -0.527
C -3.565 -0.964 0.173
F -3.503 -0.746 1.498
F -4.450 -0.100 -0.318
F -4.049 -2.192 0.006
H 3.971 3.366 0.491
H 2.367 0.014 -1.537
H 3.090 -0.709 -0.109
H 1.019 0.094 1.238
H -0.001 -0.527 -1.594
H -1.330 -0.355 1.218

**C#CC/C=C\C=N/C(F)(F)F, C7H6F3N**

Rotational constants (GHz): 3.458, 0.404, 0.403

17
C#CC/C=C\C=N/C(F)(F)F
C 1.422 1.199 3.619
C 1.498 1.047 2.427
C 1.556 0.870 0.975
C 0.212 1.118 0.350
C -0.484 0.297 -0.453
C -0.031 -1.035 -0.833
N -0.576 -1.876 -1.631
C -1.786 -1.521 -2.278
F -1.667 -0.418 -3.032
F -2.789 -1.308 -1.413
F -2.164 -2.505 -3.082
H 1.361 1.327 4.671
H 2.268 1.590 0.564
H 1.944 -0.119 0.746
H -0.223 2.081 0.586
H -1.434 0.640 -0.833
H 0.892 -1.386 -0.384